Conformers, computed (isolated molecules, atoms numbered as in the SMILES, hydrogens last, from a machine-learned potential, ±0.4 kJ/mol):

**C=C/C=C(\C=O)c1ccc(N)cc1**

conformer	shape	ΔE (kJ/mol)
1	C1-C2-C3-C4 -179°; C3-C4-C5-O6 -178°; C3-C4-C7-C8 40°; C9-C10-N11-H21 26°	0.0
2	C1-C2-C3-C4 -179°; C3-C4-C5-O6 16°; C3-C4-C7-C8 38°; C9-C10-N11-H21 -157°	1.2
3	C1-C2-C3-C4 -41°; C3-C4-C5-O6 167°; C3-C4-C7-C8 143°; C9-C10-N11-H21 157°	10.4
4	C1-C2-C3-C4 -43°; C3-C4-C5-O6 164°; C3-C4-C7-C8 40°; C9-C10-N11-H21 -158°	14.1
5	C1-C2-C3-C4 47°; C3-C4-C5-O6 44°; C3-C4-C7-C8 34°; C9-C10-N11-H21 -158°	28.8

**C=C/C=C(/C=O)c1cccs1**

conformer	shape	ΔE (kJ/mol)
1	C1-C2-C3-C4 180°; C3-C4-C5-O6 180°; C3-C4-C7-C8 89°	0.0
2	C1-C2-C3-C4 31°; C3-C4-C5-O6 175°; C3-C4-C7-C8 -130°	12.5
3	C1-C2-C3-C4 27°; C3-C4-C5-O6 2°; C3-C4-C7-C8 68°	18.7